# Bonds broken and formed (calculated, gas phase, 298.15 K, bond dissociation enthalpies in kJ/mol, from a machine-learned potential, ±2 kJ/mol)

NCCC(Br)C(=O)O + Br → NCCC(Br)Br + O=CO; broken C-C in NCCC(Br)C(=O)O 371, Br-H in Br 365; formed C-Br in NCCC(Br)Br 278, C-H in O=CO 412; ΔH 736 - 690 = 46 kJ/mol

C=C(C)C(C#N)CC#N + CCl → CCC#N + C=C(C)C(Cl)C#N; broken C-C in C=C(C)C(C#N)CC#N 255, C-Cl in CCl 350; formed C-C in CCC#N 350, C-Cl in C=C(C)C(Cl)C#N 251; ΔH 605 - 601 = 4 kJ/mol